Conformers of COC(=O)[C@H]1C[C@@H](C[C@]2([N+](=O)[O-])CCSC2)CN1, computed (isolated molecules, atoms numbered as in the SMILES, hydrogens last, ±0.1 kcal/mol)

conformer,shape,energy above the lowest (kcal/mol)
1,C1-O2-C3-O4 0°; O2-C3-C5-C6 65°; C6-C7-C8-C9 -67°; C7-C8-C9-N10 -51°; C8-C9-N10-O11 -76°,0.00
2,C1-O2-C3-O4 2°; O2-C3-C5-C6 68°; C6-C7-C8-C9 -66°; C7-C8-C9-N10 74°; C8-C9-N10-O11 59°,0.01
3,C1-O2-C3-O4 0°; O2-C3-C5-C6 64°; C6-C7-C8-C9 -178°; C7-C8-C9-N10 -73°; C8-C9-N10-O11 -60°,0.99
4,C1-O2-C3-O4 -1°; O2-C3-C5-C6 -176°; C6-C7-C8-C9 -69°; C7-C8-C9-N10 -51°; C8-C9-N10-O11 -75°,1.92
5,C1-O2-C3-O4 3°; O2-C3-C5-C6 -62°; C6-C7-C8-C9 -69°; C7-C8-C9-N10 -53°; C8-C9-N10-O11 -75°,2.34